Calculated geometry (gas phase, Å, at the energy minimum):

Cc1nnc(/N=N/[C@]23CCCC[C@H]2CC3)nc1OC(F)(F)F, C13H16F3N5O:

Rotational constants (GHz): 0.492, 0.153, 0.126

38
Cc1nnc(/N=N/[C@]23CCCC[C@H]2CC3)nc1OC(F)(F)F
C 5.65 -0.30 -0.96
C -2.66 -1.18 0.18
H -3.02 -0.68 2.24
C -2.97 1.21 -0.53
O 3.60 -1.68 -2.28
H -0.90 2.14 2.95
N 3.86 0.80 0.25
H -3.71 1.97 -0.79
C 1.68 0.30 -0.14
F 3.37 -3.21 -3.77
H -1.45 2.41 0.40
C -1.71 1.44 2.78
H -4.48 -0.06 0.37
H 5.92 -1.34 -0.79
C -3.65 -0.14 -0.34
C -2.87 2.10 1.99
N 1.92 -0.59 -1.11
H -3.13 -2.16 0.24
H -1.49 -1.51 1.99
F 1.95 -3.19 -2.16
H -3.81 1.57 2.15
N -0.03 0.32 1.27
H 6.24 0.34 -0.31
F 1.87 -1.68 -3.70
C -1.44 0.59 1.53
H 5.87 -0.08 -2.00
H -1.94 0.91 3.70
H -4.09 -0.47 -1.28
N 0.30 0.57 0.10
C 3.18 -0.78 -1.35
H -3.03 3.16 2.13
C 2.67 -2.43 -2.97
N 2.56 1.00 0.54
C -2.16 -0.76 1.56
C -2.18 1.65 0.68
H -1.82 -1.26 -0.51
H -2.28 1.13 -1.38
C 4.20 -0.09 -0.67

Cc1nnc(/N=N/[C@]23CCCC[C@@H]2CC3)nc1OC(F)(F)F, C13H16F3N5O:

Rotational constants (GHz): 0.474, 0.170, 0.138

38
Cc1nnc(/N=N/[C@]23CCCC[C@@H]2CC3)nc1OC(F)(F)F
H 2.17 -3.43 -1.00
H -0.30 -3.85 -0.70
C -1.11 -2.33 1.69
H 1.85 -1.68 -1.11
C 1.53 -2.62 -0.67
H -2.12 -1.97 1.52
N -0.11 -0.65 0.11
N -1.40 3.56 0.32
C -1.03 1.36 -0.08
C -0.01 -2.81 -0.82
F 0.47 2.75 -5.00
C -1.01 3.83 -0.91
C 1.26 -2.51 0.85
H -1.66 5.38 -2.22
N -0.62 1.52 -1.35
H -1.07 -1.96 3.82
H -0.64 -0.58 2.84
C -0.50 -1.66 2.94
H -0.00 5.54 -1.69
F 1.23 1.49 -3.44
O -0.25 3.10 -3.01
N -1.11 0.03 0.44
H -0.50 -2.38 -1.69
H 1.15 -3.54 1.20
C -0.17 -2.05 0.54
F -0.79 1.25 -4.14
H -1.33 5.89 -0.56
H 2.91 -2.04 2.18
H -1.15 -3.42 1.83
C -0.62 2.76 -1.74
C 0.99 -1.95 3.18
C 0.16 2.13 -3.88
C 1.89 -1.71 1.96
N -1.44 2.29 0.75
H 1.32 -1.35 4.03
H 1.10 -3.00 3.48
C -1.00 5.25 -1.37
H 1.93 -0.65 1.71

C#C[C@H]1CC[C@]2(C=O)CCCC[C@@]23CCCNC[C@]13C, C18H27NO:

Rotational constants (GHz): 0.429, 0.386, 0.276

47
C#C[C@H]1CC[C@]2(C=O)CCCC[C@@]23CCCNC[C@]13C
H -0.54 2.31 1.47
H -0.63 -4.18 -0.98
H 4.78 -0.55 3.02
C -0.32 1.56 -0.53
C -1.74 2.09 -0.89
H -2.61 2.27 1.08
H -1.16 0.23 1.75
C -2.81 0.24 0.40
H -1.47 -1.32 1.02
C 3.84 -0.29 2.59
C -2.80 1.74 0.14
C 1.50 0.40 1.51
C 2.21 -0.31 -0.79
H 0.44 -2.07 1.56
H 0.75 0.24 2.29
C 1.10 -0.45 0.27
C 0.19 2.37 0.66
C 1.54 1.89 1.18
H -2.33 -2.11 -1.07
H -1.67 3.17 -1.01
H -3.52 -0.01 1.19
H -1.34 -2.57 -2.42
C -0.68 -0.78 -1.54
N 0.85 -2.88 -0.36
H -1.39 -0.20 -2.12
H 2.32 2.09 0.45
H 0.21 -0.86 -2.16
H 2.26 0.67 -1.24
C -1.42 -0.26 0.81
C 2.78 -0.01 2.10
C -0.56 -3.19 -0.52
H 2.13 -2.12 1.08
C 1.12 -1.92 0.71
H 0.30 1.31 -2.66
H 2.09 -1.06 -1.57
H 1.36 -3.73 -0.17
C 0.46 1.95 -1.78
H -1.06 -3.27 0.45
H 0.26 3.41 0.36
H -3.14 -0.28 -0.50
H -2.05 1.69 -1.86
H 3.17 -0.49 -0.31
H -3.78 2.07 -0.21
O 1.14 2.94 -1.87
H 1.81 2.45 2.08
C -1.29 -2.18 -1.41
C -0.32 0.01 -0.25